Reaction energies (computed, gas phase, 298.15 K, ±0.03 eV)

| reaction | heat of reaction (eV) | Gibbs energy of reaction (eV) | log10 K |
| --- | --- | --- | --- |
| C=CCOCC=COc1ccccc1 + C → C=C + CCOCC=COc1ccccc1 | 0.175 | 0.106 | -1.8 |
| C=CCOCC=COc1ccccc1 + BrBr → BrCC(Br)COCC=COc1ccccc1 | -1.322 | -0.780 | 13.2 |
| C=CCOCC=COc1ccccc1 + [H][H] → C=CCOCCCOc1ccccc1 | -1.249 | -0.858 | 14.5 |
| C=CCOCC=COc1ccccc1 + BrBr → C=CCOCC(Br)C(Br)Oc1ccccc1 | -1.221 | -0.717 | 12.1 |
| C=CCOCC=COc1ccccc1 + Cl → C=CCOCC(Cl)COc1ccccc1 | -0.576 | -0.125 | 2.1 |
| C=CCOCC=COc1ccccc1 + O → C=CCOCC(O)COc1ccccc1 | -0.477 | 0.011 | -0.2 |
| C=CCOCC=COc1ccccc1 + Br → CC(Br)COCC=COc1ccccc1 | -0.895 | -0.409 | 6.9 |
| C=CCOCC=COc1ccccc1 + O[N+](=O)[O-] → C=CCOCC=COc1ccc([N+](=O)[O-])cc1 + O | -1.338 | -1.281 | 21.6 |
| C=CCOCC=CP(C)C + C → C=CCOC + CC=CP(C)C | 0.186 | 0.082 | -1.4 |
| C=CCOCC=CP(C)C + O → C=CCOCCC(O)P(C)C | -0.422 | 0.127 | -2.2 |
| C=CCOCC=CP(C)C + ClCl → C=CCOC(Cl)C=CP(C)C + Cl | -1.448 | -1.394 | 23.6 |
| C=CCOCC=CP(C)C + O → CC(O)COCC=CP(C)C | -0.638 | -0.128 | 2.2 |
| C=CCOCC=CP(C)C + [H][H] → CCCOCC=CP(C)C | -1.342 | -0.948 | 16.0 |
| C=CCOCC=CP(C)C + Cl → C=CCOCC(Cl)CP(C)C | -0.664 | -0.158 | 2.7 |
| C=CCOCC=CP(C)C + BrBr → C=CCOCC(Br)C(Br)P(C)C | -1.256 | -0.712 | 12.0 |
| C=CCOCC=CP(C)C + BrBr → CP(C)C=CCOCC(Br)CBr | -1.325 | -0.764 | 12.9 |
| C=CCOCC=CS + O → CC(O)COCC=CS | -0.628 | -0.164 | 2.8 |
| C=CCOCC=CS + O → OCCCOCC=CS | -0.465 | 0.001 | -0.0 |
| C=CCOCC=CS + Cl → CC(Cl)COCC=CS | -0.771 | -0.338 | 5.7 |
| C=CCOCC=CS + Br → C=CCOCCC(S)Br | -0.697 | -0.242 | 4.1 |
| C=CCOCC=CS + C=CC=C → SC=CCOCC1CC=CCC1 | -1.747 | -1.123 | 19.0 |
| C=CCOCC=CS + C → C=CCOC + CC=CS | 0.217 | 0.090 | -1.5 |
| C=CCOCC=CS + Cl → SC=CCOCCCCl | -0.709 | -0.261 | 4.4 |
| C=CCOCC=CS + C=CC=C → C=CCOCC1CC=CCC1S | -1.760 | -1.134 | 19.2 |
| C=CCOCC=CS(C)(=O)=O + C → C=CCOCC + C=CS(C)(=O)=O | 0.235 | 0.130 | -2.2 |
| C=CCOCC=CS(C)(=O)=O + C=CC=C → C=CCOCC1CC=CCC1S(C)(=O)=O | -1.786 | -1.094 | 18.5 |
| C=CCOCC=CS(C)(=O)=O + Cl → C=CCOCCC(Cl)S(C)(=O)=O | -0.592 | -0.102 | 1.7 |
| C=CCOCC=CS(C)(=O)=O + BrBr → CS(=O)(=O)C=CCOCC(Br)CBr | -1.215 | -0.695 | 11.7 |
| C=CCOCC=CS(C)(=O)=O + ClCl → C=CCOC(Cl)C=CS(C)(=O)=O + Cl | -1.376 | -1.358 | 23.0 |
| C=CCOCC=CS(C)(=O)=O + O → CC(O)COCC=CS(C)(=O)=O | -0.588 | -0.094 | 1.6 |
| C=CCOCC=CS(C)(=O)=O + C → C=C + CCOCC=CS(C)(=O)=O | 0.208 | 0.163 | -2.8 |
| C=CCOCC=CS(C)(=O)=O + O → C=CCOCCC(O)S(C)(=O)=O | -0.546 | -0.044 | 0.7 |